Computed bond dissociation enthalpy by substituent (isolated molecules, 298.15 K, machine-learned potential, ±0.4 kcal/mol)

substituent,molecule,product,bond dissociation enthalpy (kcal/mol)
benzyl,CC(F)CCCc1ccccc1,C[C](F)CCCc1ccccc1 + [H],97.7
mercapto,CC(F)CCS,C[C](F)CCS + [H],98.2
acetamido,CC(=O)NCCC(C)F,C[C](F)CCNC(C)=O + [H],98.2
methyl,CCCC(C)F,CCC[C](C)F + [H],98.3
cyclopropyl,CC(F)CCC1CC1,C[C](F)CCC1CC1 + [H],98.3
hydroxymethyl,CC(F)CCCO,C[C](F)CCCO + [H],98.3
amino,CC(F)CCN,C[C](F)CCN + [H],98.4
dimethylamino,CC(F)CCN(C)C,C[C](F)CCN(C)C + [H],98.4
tert-butyl,CC(F)CCC(C)(C)C,C[C](F)CCC(C)(C)C + [H],98.4
acetoxy,CC(=O)OCCC(C)F,C[C](F)CCOC(C)=O + [H],98.4
trifluoromethyl,CC(F)CCC(F)(F)F,C[C](F)CCC(F)(F)F + [H],98.5
methylsulfonyl,CC(F)CCS(C)(=O)=O,C[C](F)CCS(C)(=O)=O + [H],98.5
hydroxy,CC(F)CCO,C[C](F)CCO + [H],98.6
nitro,CC(F)CC[N+](=O)[O-],C[C](F)CC[N+](=O)[O-] + [H],98.7
acetyl,CC(=O)CCC(C)F,C[C](F)CCC(C)=O + [H],98.9
methoxycarbonyl,COC(=O)CCC(C)F,COC(=O)CC[C](C)F + [H],99.0
formyl,CC(F)CCC=O,C[C](F)CCC=O + [H],99.0
chloro,CC(F)CCCl,C[C](F)CCCl + [H],99.0
bromo,CC(F)CCBr,C[C](F)CCBr + [H],99.0
methoxy,COCCC(C)F,COCC[C](C)F + [H],99.1